# Enthalpies of isomers (calculated, isolated molecules, 298.15 K, ±0.2 kcal/mol)

## C18H23N3O2S

isomer,ΔH relative to the lowest isomer listed (kcal/mol)
CN[C@@H]([C@H](CSc1ccccc1)c1cnc2c(c1)OCO2)N(C)C,1.4
CN[C@@H]([C@@H](CSc1ccccc1)c1cnc2c(c1)OCO2)N(C)C,0.0

## C8H11NOS

isomer,ΔH relative to the lowest isomer listed (kcal/mol)
C#C[C@@H](C=C)N/C=C/[S@](C)=O,2.2
C#C[C@@H](C=C)N/C=C/[S@@](C)=O,2.1
C#C[C@@H](C=C)N/C=C\[S@@](C)=O,0.3
C#C[C@@H](C=C)N/C=C\[S@](C)=O,0.0

## C13H23NO2S

isomer,ΔH relative to the lowest isomer listed (kcal/mol)
COC(=O)[C@@]12CCN(C(C)(C)C)[C@H]1C[C@H](C)S2,11.5
COC(=O)[C@@]12CCN(C(C)(C)C)[C@H]1C[C@@H](C)S2,11.1
COC(=O)[C@@]12CCN(C(C)(C)C)[C@@H]1C[C@H](C)S2,0.0
COC(=O)[C@@]12CCN(C(C)(C)C)[C@@H]1C[C@@H](C)S2,0.0

## C4H3F3N2

isomer,ΔH relative to the lowest isomer listed (kcal/mol)
N#C[C@@H]1C[N@]1C(F)(F)F,2.1
N#C[C@@H]1C[N@@]1C(F)(F)F,0.0

## C8H5FN2O

isomer,ΔH relative to the lowest isomer listed (kcal/mol)
N#Cc1cccc(F)c1/C=N\O,1.7
N#Cc1cccc(F)c1/C=N/O,0.0

## C5H7NO2

isomer,ΔH relative to the lowest isomer listed (kcal/mol)
C#CN(CC)C(=O)O,1.9
NCC=C=CC(=O)O,0.0